Conformers, calculated (gas phase, atoms numbered as in the SMILES, hydrogens last, ±0.1 kcal/mol)

C#C/C=C\[C@H](OC=C)SC

| conformer | shape | ΔE (kcal/mol) |
| --- | --- | --- |
| 1 | C3-C4-C5-O6 -135°; C4-C5-O6-C7 81°; C5-O6-C7-C8 -3°; C4-C5-S9-C10 -176° | 0.00 |
| 2 | C3-C4-C5-O6 -142°; C4-C5-O6-C7 160°; C5-O6-C7-C8 3°; C4-C5-S9-C10 56° | 0.43 |
| 3 | C3-C4-C5-O6 -135°; C4-C5-O6-C7 160°; C5-O6-C7-C8 5°; C4-C5-S9-C10 -73° | 0.60 |
| 4 | C3-C4-C5-O6 -138°; C4-C5-O6-C7 79°; C5-O6-C7-C8 -1°; C4-C5-S9-C10 -70° | 0.66 |
| 5 | C3-C4-C5-O6 -134°; C4-C5-O6-C7 -63°; C5-O6-C7-C8 163°; C4-C5-S9-C10 -177° | 1.33 |

C#C/C=C\[C@H](OC=C)c1ccc(Cl)cc1

| conformer | shape | ΔE (kcal/mol) |
| --- | --- | --- |
| 1 | C3-C4-C5-O6 -135°; C4-C5-O6-C7 77°; C5-O6-C7-C8 0°; C4-C5-C9-C10 -75° | 0.00 |
| 2 | C3-C4-C5-O6 -137°; C4-C5-O6-C7 165°; C5-O6-C7-C8 4°; C4-C5-C9-C10 91° | 0.12 |
| 3 | C3-C4-C5-O6 -126°; C4-C5-O6-C7 70°; C5-O6-C7-C8 -170°; C4-C5-C9-C10 -71° | 1.47 |
| 4 | C3-C4-C5-O6 -128°; C4-C5-O6-C7 69°; C5-O6-C7-C8 -169°; C4-C5-C9-C10 -81° | 1.53 |